Tautomers, computed (isolated molecules, 298.15 K, from a machine-learned potential, ±0.02 eV):

tautomer A	tautomer B	ΔH (A to B) (eV)	ΔG (A to B) (eV)
CC(=O)OCNC(=O)OCC#N	C=C(O)OCN=C(O)OCC#N	2.057	2.081
CC(=O)OCNC(=O)OCC#N	C=C(O)OCNC(=O)OCC#N	1.193	1.243
CC(=O)OCNC(=O)OCC#N	CC(=O)OCN=C(O)OCC#N	0.743	0.790
CC(=O)OCNC(=O)OCC(=O)O	CC(=O)OCN=C(O)OCC(=O)O	0.879	0.909
CC(=O)OCNC(=O)OCC(=O)O	C=C(O)OCNC(=O)OC=C(O)O	2.397	2.378
CC(=O)OCNC(=O)OCC(=O)O	CC(=O)OCN=C(O)OC=C(O)O	1.756	1.821
CC(=O)OCNC(=O)OCC(=O)O	CC(=O)OCNC(=O)OC=C(O)O	1.042	1.062